**Calculated reaction energies (isolated molecules, 298.15 K, machine-learned potential, ±0.03 eV)**

| reaction | type | ΔH (eV) |
| --- | --- | --- |
| Cc1ccc(C2CCO2)cc1 + chlorine, ClCl ⇌ Cc1ccc(C2CCO2)c(Cl)c1 + hydrogen chloride, Cl | chlorination of the aromatic ring | -1.323 |
| Cc1ccc(C2CCO2)cc1 + nitric acid, O[N+](=O)[O-] ⇌ Cc1ccc(C2CCO2)cc1[N+](=O)[O-] + water, O | nitration of the aromatic ring with nitric acid | -1.259 |
| Cc1ccc(C2CCO2)cc1 + chlorine, ClCl ⇌ Cc1ccc(C2CCO2)cc1Cl + hydrogen chloride, Cl | chlorination of the aromatic ring | -1.321 |
| Cc1ccc(C2CCO2)cc1 + chlorine, ClCl ⇌ Cc1ccc(C2(Cl)CCO2)cc1 + hydrogen chloride, Cl | chlorination of a saturated carbon | -1.487 |